## Calculated tautomers (gas phase, 298.15 K, machine-learned potential, ±0.6 kcal/mol)

tautomer A	tautomer B	ΔH (A to B) (kcal/mol)	ΔG (A to B) (kcal/mol)
CN(Cc1ccc(F)cc1)C(=O)CF	CN(Cc1ccc(F)cc1)C(O)=CF	23.2	24.0
CN(Cc1ccc(F)cc1)C(=O)C[SiH3]	CN(Cc1ccc(F)cc1)C(O)=C[SiH3]	19.8	20.3
CN(Cc1ccc(N)cc1)C(=O)CCl	CN(Cc1ccc(N)cc1)C(O)=CCl	25.4	26.1
CN(Cc1ccc(N)cc1)C(=O)CN	CN(Cc1ccc(N)cc1)C(O)=CN	19.4	21.0
CN(Cc1ccc(N)cc1)C(=O)CN	CN(Cc1ccc(N)cc1)C(O)C=N	20.2	21.4
CN(Cc1ccc(N)cc1)C(=O)C[N+](=O)[O-]	CN(Cc1ccc(N)cc1)C(O)=C[N+](=O)[O-]	5.3	6.1
CN(Cc1ccc(N)cc1)C(=O)C[N+](=O)[O-]	CN(Cc1ccc(N)cc1)C(O)=C=[N+]([O-])O	51.4	51.1
CN(Cc1ccc(N)cc1)C(=O)C[N+](=O)[O-]	CN(Cc1ccc(N)cc1)C(=O)C=[N+]([O-])O	10.3	10.5
CN(Cc1ccccc1)C(=O)CBr	CN(Cc1ccccc1)C(O)=CBr	20.6	21.0